# Reaction enthalpies from bond strengths (computed, gas phase, 298.15 K, bond dissociation enthalpies in kJ/mol, ±2 kJ/mol)

C1N=NNC1C1CO1 + Cl → ClC1(C2CO2)CN=NN1 + [H][H]
Broken: C-H in C1N=NNC1C1CO1 378.8, Cl-H in Cl 431.1
Formed: C-Cl in ClC1(C2CO2)CN=NN1 319.5, H-H in [H][H] 435.4
ΔH = 809.9 - 754.9 = 55.0 kJ/mol